# Calculated enthalpies of homolysis (isolated molecules, 298.15 K, from a machine-learned potential, ±0.6 kcal/mol)

## CC(=O)Cc1c[nH]c2ccccc12

bond: radicals formed, enthalpy of homolysis (kcal/mol)
C-C: acetyl radical (C[C]=O) + [CH2]c1c[nH]c2ccccc12, 71.3
C-H: CC(=O)[CH]c1c[nH]c2ccccc12 + hydrogen atom ([H]), 79.3
C-C: methyl radical ([CH3]) + O=[C]Cc1c[nH]c2ccccc12, 85.3
N-H: CC(=O)CC1=C[N]c2ccccc21 + hydrogen atom ([H]), 90.7
C-H: [CH2]C(=O)Cc1c[nH]c2ccccc12 + hydrogen atom ([H]), 96.2
C-C: [CH2]C(C)=O + [c]1c[nH]c2ccccc12, 104.9
C-H: CC(=O)Cc1c[nH]c2c[c]ccc12 + hydrogen atom ([H]), 112.9
C-H: CC(=O)Cc1c[nH]c2cc[c]cc12 + hydrogen atom ([H]), 113.1
C-H: CC(=O)Cc1c[nH]c2ccc[c]c12 + hydrogen atom ([H]), 113.3
C-H: CC(=O)Cc1c[nH]c2[c]cccc12 + hydrogen atom ([H]), 113.4
C-H: CC(=O)Cc1[c][nH]c2ccccc12 + hydrogen atom ([H]), 119.2

## CC(=O)Nc1c[nH]c2ccccc12

C-N: acetyl radical (C[C]=O) + [NH]c1c[nH]c2ccccc12, 79.3
N-H: CC(=O)NC1=C[N]c2ccccc21 + hydrogen atom ([H]), 86.2
N-H: CC(=O)[N]c1c[nH]c2ccccc12 + hydrogen atom ([H]), 88.8
C-C: methyl radical ([CH3]) + O=[C]Nc1c[nH]c2ccccc12, 89.0
C-H: [CH2]C(=O)Nc1c[nH]c2ccccc12 + hydrogen atom ([H]), 97.4
C-H: CC(=O)Nc1c[nH]c2ccc[c]c12 + hydrogen atom ([H]), 112.4
C-H: CC(=O)Nc1c[nH]c2c[c]ccc12 + hydrogen atom ([H]), 113.1
C-H: CC(=O)Nc1c[nH]c2cc[c]cc12 + hydrogen atom ([H]), 113.3
C-H: CC(=O)Nc1c[nH]c2[c]cccc12 + hydrogen atom ([H]), 113.6
C-N: CC([NH])=O + [c]1c[nH]c2ccccc12, 116.3
C-H: CC(=O)Nc1[c][nH]c2ccccc12 + hydrogen atom ([H]), 116.8